Computed conformers (isolated molecules, atoms numbered as in the SMILES, hydrogens last, ±0.4 kJ/mol):

N[C@@H](OC(F)(F)F)c1nnc(Cc2nnsn2)c(NCCO)n1:

| conformer | shape | energy above the lowest (kJ/mol) |
| --- | --- | --- |
| 1 | H24-N1-C2-O3 -70°; N1-C2-O3-C4 -166°; C2-O3-C4-F5 168°; N1-C2-C8-N9 -42°; N10-C11-C12-C13 112°; hydrogen bond N19-H···N14 2.14 Å | 0.00 |
| 2 | H24-N1-C2-O3 58°; N1-C2-O3-C4 -165°; C2-O3-C4-F5 54°; N1-C2-C8-N9 125°; N10-C11-C12-C13 112°; hydrogen bond N19-H···N14 2.21 Å | 0.60 |
| 3 | H24-N1-C2-O3 61°; N1-C2-O3-C4 -133°; C2-O3-C4-F5 179°; N1-C2-C8-N9 129°; N10-C11-C12-C13 110°; hydrogen bond N19-H···N14 2.06 Å | 1.26 |
| 4 | H24-N1-C2-O3 -67°; N1-C2-O3-C4 -150°; C2-O3-C4-F5 177°; N1-C2-C8-N9 -48°; N10-C11-C12-C13 99°; hydrogen bond O22-H···N17 2.17 Å | 2.45 |
| 5 | H24-N1-C2-O3 -79°; N1-C2-O3-C4 75°; C2-O3-C4-F5 -170°; N1-C2-C8-N9 -26°; N10-C11-C12-C13 109°; hydrogen bond N19-H···N14 2.06 Å | 7.28 |

N#C[C@@H]1CN[C@@H]2[C@@H](C1)[C@@H](Br)CC[C@@H]2Cl:

| conformer | shape | energy above the lowest (kJ/mol) |
| --- | --- | --- |
| 1 | C2 on C3 equatorial; C13 on C6 equatorial; C9 on C7 equatorial; N5 on C6 equatorial; C8 on C7 equatorial; Br10 on C9 axial; Cl14 on C13 axial | 0.00 |
| 2 | C2 on C3 equatorial; C13 on C6 equatorial; C9 on C7 equatorial; N5 on C6 equatorial; C8 on C7 equatorial; Br10 on C9 axial; Cl14 on C13 axial | 8.15 |